# Conformers (computed, isolated molecules, atoms numbered as in the SMILES, hydrogens last, machine-learned potential, ±0.004 eV)

## CCC1C=CNC=C1

conformer: shape; energy above the lowest (eV)
1: C1-C2-C3-C4 61°; 0.000
2: C1-C2-C3-C4 -63°; 0.015

## COC1C=CNC=C1

1: C1-O2-C3-C4 62°; 0.000
2: C1-O2-C3-C4 166°; 0.058

## COCC1C=CNC=C1

conformer: shape | energy above the lowest (eV)
1: C1-O2-C3-C4 -179°; O2-C3-C4-C5 -173° | 0.000
2: C1-O2-C3-C4 -78°; O2-C3-C4-C5 -61° | 0.057
3: C1-O2-C3-C4 180°; O2-C3-C4-C5 -62° | 0.077
4: C1-O2-C3-C4 110°; O2-C3-C4-C5 175° | 0.082
5: C1-O2-C3-C4 70°; O2-C3-C4-C5 40° | 0.111

## FC(F)(F)OC1C=CNC=C1

1: F1-C2-O5-C6 -178°; C2-O5-C6-C7 -128° | 0.000
2: F1-C2-O5-C6 77°; C2-O5-C6-C7 -41° | 0.069

## FC(F)C1C=CNC=C1

conformer: shape; energy above the lowest (eV)
1: F1-C2-C4-C5 60°; 0.000
2: F1-C2-C4-C5 -66°; 0.053

## N#CCC1C=CNC=C1

1: C2-C3-C4-C5 61°; 0.000
2: C2-C3-C4-C5 -61°; 0.020